**Calculated conformers (isolated molecules, atoms numbered as in the SMILES, hydrogens last, from a machine-learned potential, ±0.1 kcal/mol)**

CCO[C@H]1C[C@@H]1SC:

conformer	shape	relative energy (kcal/mol)
1	C1-C2-O3-C4 179°; C2-O3-C4-C5 -154°; C5-C6-S7-C8 -144°	0.00
2	C1-C2-O3-C4 179°; C2-O3-C4-C5 -153°; C5-C6-S7-C8 70°	0.19
3	C1-C2-O3-C4 -179°; C2-O3-C4-C5 83°; C5-C6-S7-C8 -145°	0.56
4	C1-C2-O3-C4 -178°; C2-O3-C4-C5 84°; C5-C6-S7-C8 72°	0.80

C=CC/N=C/CO:

conformer	shape	relative energy (kcal/mol)
1	C1-C2-C3-N4 6°; C2-C3-N4-C5 -117°; N4-C5-C6-O7 0°; C5-C6-O7-H16 1°; hydrogen bond O7-H···N4 2.03 Å	0.00
2	C1-C2-C3-N4 -127°; C2-C3-N4-C5 120°; N4-C5-C6-O7 -1°; C5-C6-O7-H16 1°; hydrogen bond O7-H···N4 2.04 Å	0.07
3	C1-C2-C3-N4 -124°; C2-C3-N4-C5 -117°; N4-C5-C6-O7 0°; C5-C6-O7-H16 0°; hydrogen bond O7-H···N4 2.04 Å	0.59
4	C1-C2-C3-N4 0°; C2-C3-N4-C5 -178°; N4-C5-C6-O7 0°; C5-C6-O7-H16 1°; hydrogen bond O7-H···N4 2.03 Å	1.93

O=CCC(=O)c1cccc(F)c1:

conformer	shape	relative energy (kcal/mol)
1	O1-C2-C3-C4 -115°; C2-C3-C4-O5 -95°; C3-C4-C6-C7 -7°	0.00
2	O1-C2-C3-C4 -114°; C2-C3-C4-O5 -94°; C3-C4-C6-C7 172°	0.32
3	O1-C2-C3-C4 129°; C2-C3-C4-O5 -2°; C3-C4-C6-C7 0°	0.54
4	O1-C2-C3-C4 3°; C2-C3-C4-O5 103°; C3-C4-C6-C7 3°	1.22

O=[N+]([O-])[C@H]1Cc2sc(/C=N\[C@H]3CCCCN3)nc2NCN1CCO:

conformer	shape	relative energy (kcal/mol)
1	O1-N2-C4-C5 37°; S7-C8-C9-N10 172°; C9-N10-C11-C12 87°; C20-N21-C22-C23 179°; N21-C22-C23-O24 -74°; N10 on C11 equatorial	0.00
2	O1-N2-C4-C5 155°; S7-C8-C9-N10 167°; C9-N10-C11-C12 162°; C20-N21-C22-C23 -118°; N21-C22-C23-O24 54°; N10 on C11 equatorial	1.49
3	O1-N2-C4-C5 0°; S7-C8-C9-N10 -178°; C9-N10-C11-C12 -79°; C20-N21-C22-C23 -81°; N21-C22-C23-O24 -61°; N10 on C11 equatorial; hydrogen bond N16-H···N17 2.04 Å	2.45
4	O1-N2-C4-C5 31°; S7-C8-C9-N10 175°; C9-N10-C11-C12 156°; C20-N21-C22-C23 165°; N21-C22-C23-O24 79°; N10 on C11 equatorial	3.47
5	O1-N2-C4-C5 -2°; S7-C8-C9-N10 -173°; C9-N10-C11-C12 166°; C20-N21-C22-C23 -82°; N21-C22-C23-O24 -61°; hydrogen bond N16-H···N17 2.26 Å	4.28

CC(=O)[C@H]1[C@H](C(=O)N(C)c2nsc(O)n2)OC[C@H]1C(F)(F)F:

conformer	shape	relative energy (kcal/mol)
1	C1-C2-C4-C5 -55°; C4-C5-C6-O7 -86°; C5-C6-N8-C9 167°; C6-N8-C10-N11 177°; S12-C13-O14-H31 175°; hydrogen bond O14-H···O3 1.90 Å	0.00
2	C1-C2-C4-C5 146°; C4-C5-C6-O7 -82°; C5-C6-N8-C9 172°; C6-N8-C10-N11 -23°; S12-C13-O14-H31 179°	3.85
3	C1-C2-C4-C5 -36°; C4-C5-C6-O7 -91°; C5-C6-N8-C9 177°; C6-N8-C10-N11 -7°; S12-C13-O14-H31 -180°	5.00
4	C1-C2-C4-C5 -38°; C4-C5-C6-O7 -94°; C5-C6-N8-C9 179°; C6-N8-C10-N11 -1°; S12-C13-O14-H31 -179°	5.06

CC(=O)[C@H]1[C@H](C(=O)N(C)c2nsc(O)n2)OC[C@@H]1C(F)(F)F:

conformer	shape	relative energy (kcal/mol)
1	C1-C2-C4-C5 128°; C4-C5-C6-O7 -81°; C5-C6-N8-C9 168°; C6-N8-C10-N11 158°; S12-C13-O14-H31 -169°; hydrogen bond O14-H···O3 1.94 Å	0.00
2	C1-C2-C4-C5 -62°; C4-C5-C6-O7 -89°; C5-C6-N8-C9 166°; C6-N8-C10-N11 175°; S12-C13-O14-H31 176°; hydrogen bond O14-H···O3 1.81 Å	0.07
3	C1-C2-C4-C5 139°; C4-C5-C6-O7 -83°; C5-C6-N8-C9 170°; C6-N8-C10-N11 -27°; S12-C13-O14-H31 178°	3.48
4	C1-C2-C4-C5 123°; C4-C5-C6-O7 16°; C5-C6-N8-C9 164°; C6-N8-C10-N11 150°; S12-C13-O14-H31 180°	3.68